Proton affinities, calculated (gas phase, 298.15 K, machine-learned potential, ±0.02 eV)

COC(O)(CCl)N(C)C

ion formed: atom | proton affinity (eV)
COC(O)(CCl)[NH+](C)C: N | 9.828

CC(=O)Nc1cc(C2CC2)on1

CC(=O)Nc1cc(C2CC2)o[nH+]1: N | 9.641
CC(=[OH+])Nc1cc(C2CC2)on1: O | 9.442

C#Cc1cccc(OCC(F)(F)F)c1

C#Cc1cccc([OH+]CC(F)(F)F)c1: O | 7.664

CN(C)c1cocc1C(=O)O

C[NH+](C)c1cocc1C(=O)O: N | 9.869

CC(C)COC(=O)C(O)CO

CC(C)COC(=[OH+])C(O)CO: O | 8.903
CC(C)COC(=O)C([OH2+])CO: O | 8.573
CC(C)C[OH+]C(=O)C(O)CO: O | 8.300

O=[N+]([O-])CNS(=O)(=O)c1cccc(CO)c1

O=[N+]([O-])CNS(=O)(=O)c1cccc(C[OH2+])c1: O | 8.684
O=[N+]([O-])CNS(=O)(=[OH+])c1cccc(CO)c1: O | 8.445